**Heats of reaction, computed (isolated molecules, 298.15 K, from a machine-learned potential, ±0.02 eV)**

reaction	type	heat of reaction (eV)	Gibbs energy of reaction (eV)
COOC=CC#N + Br (hydrogen bromide) ⇌ COOCC(Br)C#N	addition of hydrogen bromide to the C=C bond	-0.347	0.106
COOC=CC#N + BrBr (bromine) ⇌ COOC(Br)C(Br)C#N	addition of bromine to the C=C bond	-0.792	-0.295